## Bond lengths and angles (calculated, gas phase, atoms numbered as in the SMILES, hydrogens last)

### C=CC[C@@H](C(N)=O)c1c(C(=O)OCF)ccc(N)c1OC

bond     length (Å)
C1=C2    1.332
C2-C3    1.496
C3-C4    1.535
C4-C5    1.528
C5-N6    1.359
C5=O7    1.216
C4-C8    1.520
C8:C9    1.411
C9-C10   1.473
C10=O11  1.210
C10-O12  1.362
O12-C13  1.399
C13-F14  1.365
C9:C15   1.397
C15:C16  1.381
C16:C17  1.394
C17-N18  1.382
C17:C19  1.405
C19-O20  1.374
O20-C21  1.434
C19:C8   1.393

angle       value (degrees)
C1-C2-C3    124.1
C2-C3-C4    111.3
C3-C4-C5    111.2
C3-C4-C8    112.8
C5-C4-C8    112.2
C4-C5-N6    113.5
C4-C5-O7    123.4
N6-C5-O7    123.1
C4-C8-C9    122.3
C4-C8-C19   120.0
C9-C8-C19   117.4
C8-C9-C10   121.5
C8-C9-C15   120.4
C10-C9-C15  117.8

### C=CC[C@@](C)(C#N)N(c1nnon1)S(=O)(=O)c1nnon1

bond     length (Å)
C1=C2    1.332
C2-C3    1.497
C3-C4    1.540
C4-C5    1.530
C4-C6    1.476
C6#N7    1.156
C4-N8    1.498
N8-C9    1.390
C9:N10   1.380
N10:N11  1.250
N11:O12  1.405
O12:N13  1.347
N8-S14   1.641
S14=O15  1.415
S14=O16  1.416
S14-C17  1.767
C17:N18  1.377
N18:N19  1.253
N19:O20  1.401
O20:N21  1.348
N13:C9   1.300
N21:C17  1.296

angle      value (degrees)
C1-C2-C3   123.5
C2-C3-C4   112.9
C3-C4-C5   112.1
C3-C4-C6   110.1
C3-C4-N8   109.9
C5-C4-C6   106.9
C5-C4-N8   109.1
C6-C4-N8   108.7
C4-C6-N7   176.1
C4-N8-C9   119.8
C4-N8-S14  123.0
C9-N8-S14  116.9
N8-C9-N10  123.7
N8-C9-N13  124.3

### C=CC[C@@](C)(C(C)=O)[C@@H]1CCCCC[C@]1(C=C)C(=O)O

bond     length (Å)
C1=C2    1.333
C2-C3    1.499
C3-C4    1.541
C4-C5    1.543
C4-C6    1.538
C6-C7    1.514
C6=O8    1.212
C4-C9    1.570
C9-C10   1.540
C10-C11  1.527
C11-C12  1.525
C12-C13  1.546
C13-C14  1.527
C14-C15  1.566
C15-C16  1.515
C16=C17  1.332
C15-C18  1.524
C18=O19  1.203
C18-O20  1.353
C15-C9   1.573

angle       value (degrees)
C1-C2-C3    123.5
C2-C3-C4    115.1
C3-C4-C5    109.6
C3-C4-C6    109.6
C3-C4-C9    111.4
C5-C4-C6    103.4
C5-C4-C9    109.7
C6-C4-C9    112.7
C4-C6-C7    118.7
C4-C6-O8    121.4
C7-C6-O8    119.5
C4-C9-C10   110.5
C4-C9-C15   115.3
C10-C9-C15  116.1